## Bonds broken and formed (calculated, isolated molecules, 298.15 K, bond dissociation enthalpies in kJ/mol, ±2 kJ/mol)

CCCC(=O)B(O)O + methane (C) → butane (CCCC) + O=CB(O)O; broken C-C in CCCC(=O)B(O)O 331, C-H in methane (C) 438; formed C-C in butane (CCCC) 374, C-H in O=CB(O)O 352; ΔH 769 - 726 = 43 kJ/mol

OCCC1CCCOC1 + water (O) → OC1CCCOC1 + ethanol (CCO); broken C-C in OCCC1CCCOC1 375, O-H in water (O) 496; formed C-O in OC1CCCOC1 407, C-H in ethanol (CCO) 426; ΔH 871 - 833 = 38 kJ/mol